Geometry, computed (gas phase, Å, at the energy minimum):

CS(=O)(=O)[C@H]1CCS[C@@H]2S[C@H](C(=O)c3cccc(Br)c3)C[C@@H]21, C15H17BrO3S3

Rotational constants (GHz): 0.592, 0.064, 0.062

39
CS(=O)(=O)[C@H]1CCS[C@@H]2S[C@H](C(=O)c3cccc(Br)c3)C[C@@H]21 C15H17BrO3S3
H 1.28 2.29 2.23
H 0.13 1.56 4.28
O -1.77 4.71 2.02
C -0.63 1.34 0.29
C -0.40 1.58 3.33
H -2.26 0.34 1.34
C 0.33 -3.26 -2.14
C 0.67 0.81 -0.30
H 3.37 -3.45 -0.65
S -0.30 -0.10 2.67
C -0.44 2.67 1.03
H -2.47 3.28 -1.11
H -1.34 1.49 -0.53
C 1.33 -5.42 -2.53
H 0.24 3.58 2.84
H 0.07 -0.51 -1.92
C 1.57 -1.52 -0.77
C 0.39 -0.57 -0.87
O -3.03 2.62 1.59
C 0.25 2.58 2.39
C 2.44 -5.02 -1.79
C -1.20 0.20 1.13
H -3.33 4.64 -0.34
C 2.51 -3.76 -1.23
C -2.37 4.12 -0.43
Br 3.88 -6.22 -1.57
H -0.59 -4.83 -3.27
S -2.00 3.55 1.21
H 1.06 1.47 -1.08
H 0.15 3.34 0.39
C 1.45 -2.87 -1.40
O 2.59 -1.19 -0.20
H 1.43 0.72 0.47
H -1.60 4.81 -0.75
H -1.44 1.83 3.54
H -0.50 -2.59 -2.28
C 0.28 -4.53 -2.70
H 1.30 -6.41 -2.97
S -1.04 -1.27 0.08

CS(=O)(=O)[C@H]1CCSC[C@H]1NC=O, C7H13NO3S2

Rotational constants (GHz): 0.901, 0.549, 0.400

26
CS(=O)(=O)[C@H]1CCSC[C@H]1NC=O C7H13NO3S2
O 2.30 2.06 0.57
H 0.36 -2.09 1.68
H -1.29 1.99 2.08
H -1.52 -2.83 -0.06
H -1.35 -0.46 0.96
H -2.17 -0.80 -1.34
H -1.16 -3.04 -1.78
S -1.26 1.53 -0.22
H 3.00 1.50 -1.25
C -0.82 2.45 1.22
N 1.67 0.14 -0.49
C 2.36 1.30 -0.38
S 0.83 -2.87 -0.53
O -0.52 2.04 -1.34
C -1.12 -0.98 -1.12
C 1.02 -1.77 0.88
H -1.23 3.44 1.05
H 0.26 2.49 1.30
H 1.79 -0.42 -1.32
H 0.94 0.31 1.40
C 0.74 -0.31 0.52
C -0.90 -2.47 -0.89
O -2.70 1.48 -0.30
H 2.05 -1.87 1.22
H -0.54 -0.65 -1.98
C -0.73 -0.16 0.11

CS(=O)(=O)[C@H]1CCSC[C@@H]1NC=O, C7H13NO3S2

Rotational constants (GHz): 0.767, 0.563, 0.367

26
CS(=O)(=O)[C@H]1CCSC[C@@H]1NC=O C7H13NO3S2
H 0.16 -1.67 -0.49
H 0.52 -0.08 2.85
H -1.70 1.75 -0.78
C -2.13 0.41 2.15
H -2.06 -0.85 0.55
H 0.76 -1.58 1.95
H 3.70 -0.41 -0.38
H -3.18 0.12 2.28
O -2.18 -0.90 -1.50
O -0.34 -0.50 -3.11
C 1.64 -0.19 -1.00
C -1.25 1.52 -1.74
H -0.31 2.05 -1.89
S -0.96 -0.22 -1.85
H 2.67 -1.78 0.05
H -0.02 1.11 0.78
N -1.50 -0.30 1.18
C 2.71 -0.69 -0.03
C -0.13 0.02 0.81
C 0.24 -0.58 -0.55
H -1.94 1.74 -2.55
C 0.82 -0.50 1.89
S 2.52 0.02 1.62
O -1.59 1.27 2.82
H 1.82 -0.62 -1.99
H 1.72 0.89 -1.08

CS(=O)(=O)[C@H]1CCSC[C@@H]1SCC#N, C8H13NO2S3

Rotational constants (GHz): 0.549, 0.479, 0.302

27
CS(=O)(=O)[C@H]1CCSC[C@@H]1SCC#N C8H13NO2S3
H 0.26 2.54 -0.74
C -0.12 -0.93 2.89
C -3.23 0.07 -1.64
H -0.85 1.96 -1.98
C 0.84 0.01 0.35
S 0.42 -1.49 1.30
H -3.95 -0.04 0.33
S -1.80 0.93 0.49
O -0.68 -2.15 0.64
H -0.65 -0.35 -1.16
H -2.68 -1.23 -0.07
C 2.57 0.86 -1.30
H 3.47 0.60 -1.84
H 1.08 0.78 1.09
N -3.34 0.31 -2.76
H 2.87 -0.65 0.20
O 1.64 -2.21 1.52
C 0.01 1.68 -1.38
H 1.87 -1.16 -1.15
C -0.34 0.47 -0.52
S 1.36 1.37 -2.53
H -0.33 -1.84 3.44
C 2.09 -0.32 -0.48
C -3.02 -0.20 -0.22
H 0.70 -0.39 3.36
H 2.81 1.71 -0.65
H -1.00 -0.32 2.78

CS(=O)(=O)[C@H]1CCc2c(cccc2NC(=O)c2nnno2)C1, C13H14N4O4S

Rotational constants (GHz): 0.526, 0.114, 0.096

36
CS(=O)(=O)[C@H]1CCc2c(cccc2NC(=O)c2nnno2)C1 C13H14N4O4S
H -1.12 -3.27 -3.69
H -2.17 3.09 1.28
H -0.95 -4.40 -2.30
C -2.60 1.98 -0.52
N 2.61 2.13 5.22
N 0.07 1.81 2.03
H -3.50 2.55 -0.74
H 1.79 0.47 0.61
C -0.71 1.56 0.88
C -2.21 0.95 -1.36
H 0.83 -0.86 1.23
H -0.18 -2.47 -0.63
C -0.67 -0.89 -2.04
C 0.98 2.69 4.01
H 0.84 1.18 2.21
H 2.25 -1.78 -0.46
H 1.91 -0.47 -1.59
C 0.99 -0.23 0.35
C -0.08 2.80 2.95
O 1.01 3.56 5.00
C 1.48 -1.10 -0.80
N 2.13 3.13 5.78
O 1.49 -2.30 -3.69
C -1.86 2.30 0.61
H -1.58 -1.39 -2.36
N 1.92 1.79 4.08
H -2.80 0.71 -2.23
C 0.31 -1.87 -1.40
C -0.46 -3.93 -3.15
S 0.96 -3.04 -2.58
C -0.28 0.53 0.03
O -0.90 3.68 2.98
H -0.06 -4.70 -3.81
C -1.05 0.22 -1.09
H -0.19 -0.47 -2.93
O 1.79 -3.96 -1.86

CS(=O)(=O)[C@H]1CCc2cnnnc2[C@@H](F)CN1, C9H13FN4O2S

Rotational constants (GHz): 0.727, 0.302, 0.270

30
CS(=O)(=O)[C@H]1CCc2cnnnc2[C@@H](F)CN1 C9H13FN4O2S
H -0.77 1.28 -2.79
H -1.66 -0.89 -1.90
H 0.20 2.61 2.03
C 0.16 -3.05 1.57
H -1.32 0.82 2.59
O -2.05 -2.91 0.22
H 0.30 0.20 2.22
H -0.27 -2.44 2.36
N 2.04 2.35 0.55
O 0.07 -3.34 -1.02
C -0.68 -0.51 -1.59
H 1.23 -2.87 1.46
C -0.41 -0.90 -0.14
N 2.91 2.11 -1.55
H 1.67 1.51 -3.06
C 1.72 1.73 -2.00
C -0.68 1.02 -1.73
H -2.04 -0.72 1.11
H 0.65 -0.73 0.09
C 0.82 1.98 0.13
N 3.06 2.38 -0.27
C -0.22 2.01 1.23
F -1.36 2.65 0.77
H -1.53 1.43 -1.20
H 0.07 -0.97 -2.24
C -0.61 0.64 1.78
S -0.64 -2.68 0.04
N -1.24 -0.20 0.79
C 0.60 1.60 -1.19
H -0.03 -4.10 1.76